# Enthalpies of homolysis, computed (gas phase, 298.15 K, ±0.5 kcal/mol)

## COC(=O)c1cc(C2CC2)no1

| bond | radicals formed | enthalpy of homolysis (kcal/mol) |
| --- | --- | --- |
| C-O | [CH3] + [O]C(=O)c1cc(C2CC2)no1 | 90.0 |
| C-O | C[O] + O=[C]c1cc(C2CC2)no1 | 101.1 |
| C-C | CO[C]=O + [c]1cc(C2CC2)no1 | 109.9 |
| C-C | COC(=O)c1c[c]no1 + [CH]1CC1 | 119.7 |
| C-H | [CH2]OC(=O)c1cc(C2CC2)no1 + [H] | 99.6 |
| C-H | COC(=O)c1[c]c(C2CC2)no1 + [H] | 121.7 |
| C-H | COC(=O)c1cc([C]2CC2)no1 + [H] | 102.3 |
| C-H | COC(=O)c1cc(C2[CH]C2)no1 + [H] | 109.5 |

## COC(=O)c1cc(C=O)no1

| bond | radicals formed | enthalpy of homolysis (kcal/mol) |
| --- | --- | --- |
| C-O | [CH3] + [O]C(=O)c1cc(C=O)no1 | 91.0 |
| C-O | C[O] + O=[C]c1cc(C=O)no1 | 101.7 |
| C-C | CO[C]=O + O=Cc1c[c]on1 | 110.2 |
| C-C | COC(=O)c1c[c]no1 + [CH]=O | 100.9 |
| C-H | [CH2]OC(=O)c1cc(C=O)no1 + [H] | 99.9 |
| C-H | COC(=O)c1[c]c(C=O)no1 + [H] | 123.9 |
| C-H | COC(=O)c1cc([C]=O)no1 + [H] | 93.0 |